## Computed tautomers (isolated molecules, 298.15 K, ±1.7 kJ/mol)

tautomer A       tautomer B       ΔH (A to B) (kJ/mol)  ΔG (A to B) (kJ/mol)  B at equilibrium (%)
CC(=O)CNOC(C)=O  C=C(O)ONCC(C)=O  102.5                 105.2                 <1
CC(=O)CNOC(C)=O  C=C(O)ONC=C(C)O  147.9                 150.4                 <1
CC(=O)CNOC(C)=O  C=C(O)CNOC(=C)O  150.4                 155.5                 <1
CC(=O)CNOC(C)=O  C=C(O)CNOC(C)=O  41.6                  44.7                  <1
CC(=O)ONCCF      C=C(O)ONCCF      99.9                  103.9                 <1
C#CCCC(C)C(=O)O  C#CCCC(C)=C(O)O  109.5                 104.3                 <1